Relaxed molecules, calculated positions (Å). Atoms in the order of the SMILES, hydrogens last

## c1csc([C@H]2O[C@H]2c2cccs2)c1

21
c1csc([C@H]2O[C@H]2c2cccs2)c1
C 2.276 -1.271 -1.174
C 1.804 -1.194 -2.451
S 0.097 -1.328 -2.505
C -0.003 -1.492 -0.795
C -1.310 -1.632 -0.129
O -1.295 -1.619 1.296
C -1.924 -0.522 0.637
C -1.266 0.789 0.781
C -0.193 1.112 1.560
C 0.187 2.478 1.429
C -0.607 3.157 0.550
S -1.817 2.147 -0.120
C 1.235 -1.443 -0.219
H 3.323 -1.213 -0.923
H 2.363 -1.066 -3.363
H -1.990 -2.361 -0.557
H -3.006 -0.525 0.711
H 0.291 0.396 2.204
H 1.006 2.932 1.962
H -0.549 4.192 0.261
H 1.380 -1.536 0.845

## CC(=O)OCC(=O)[Si](C)(C)C

25
CC(=O)OCC(=O)[Si](C)(C)C
C -4.106 1.376 -0.610
C -2.651 1.350 -0.262
O -2.181 1.514 0.834
O -1.896 1.115 -1.359
C -0.521 0.923 -1.075
C -0.249 -0.406 -0.383
O -1.144 -1.221 -0.251
Si 1.494 -0.771 0.348
C 1.407 -0.234 2.129
C 1.775 -2.600 0.186
C 2.776 0.218 -0.586
H -4.277 2.020 -1.469
H -4.674 1.719 0.246
H -4.415 0.368 -0.879
H -0.005 0.934 -2.035
H -0.133 1.736 -0.459
H 2.360 -0.409 2.632
H 0.634 -0.791 2.659
H 1.171 0.827 2.213
H 0.935 -3.145 0.614
H 2.684 -2.901 0.707
H 1.869 -2.894 -0.860
H 2.586 1.290 -0.511
H 3.772 0.032 -0.184
H 2.792 -0.048 -1.643